Conformers, computed (isolated molecules, atoms numbered as in the SMILES, hydrogens last, ±0.4 kJ/mol):

C(=N/OC[C@@H]1CCCCc2nn[nH]c21)/c1nncs1:

| conformer | shape | relative energy (kJ/mol) |
| --- | --- | --- |
| 1 | C1-N2-O3-C4 -178°; N2-O3-C4-C5 71°; O3-C4-C5-C6 -176°; N2-C1-C15-N16 178°; hydrogen bond N13-H···O3 2.20 Å | 0.0 |
| 2 | C1-N2-O3-C4 178°; N2-O3-C4-C5 112°; O3-C4-C5-C6 59°; N2-C1-C15-N16 -179°; hydrogen bond N13-H···N2 2.16 Å | 2.5 |
| 3 | C1-N2-O3-C4 -174°; N2-O3-C4-C5 -110°; O3-C4-C5-C6 -165°; N2-C1-C15-N16 179°; hydrogen bond N13-H···N2 2.07 Å | 3.0 |
| 4 | C1-N2-O3-C4 165°; N2-O3-C4-C5 -114°; O3-C4-C5-C6 65°; N2-C1-C15-N16 180° | 6.2 |
| 5 | C1-N2-O3-C4 -175°; N2-O3-C4-C5 -178°; O3-C4-C5-C6 -174°; N2-C1-C15-N16 -178°; hydrogen bond N13-H···O3 2.24 Å | 6.6 |

C(=N\OC[C@@H]1CCCCc2nn[nH]c21)/c1nncs1:

| conformer | shape | relative energy (kJ/mol) |
| --- | --- | --- |
| 1 | C1-N2-O3-C4 -173°; N2-O3-C4-C5 -104°; O3-C4-C5-C6 -162°; N2-C1-C15-N16 -178°; hydrogen bond N13-H···N2 2.03 Å | 0.0 |
| 2 | C1-N2-O3-C4 -179°; N2-O3-C4-C5 95°; O3-C4-C5-C6 54°; N2-C1-C15-N16 179°; hydrogen bond N13-H···N2 2.14 Å | 0.3 |
| 3 | C1-N2-O3-C4 -178°; N2-O3-C4-C5 90°; O3-C4-C5-C6 51°; N2-C1-C15-N16 178°; hydrogen bond N13-H···N2 2.15 Å | 0.4 |
| 4 | C1-N2-O3-C4 -176°; N2-O3-C4-C5 176°; O3-C4-C5-C6 -174°; N2-C1-C15-N16 -178°; hydrogen bond N13-H···O3 2.20 Å | 0.8 |
| 5 | C1-N2-O3-C4 -179°; N2-O3-C4-C5 71°; O3-C4-C5-C6 -178°; N2-C1-C15-N16 -180°; hydrogen bond N13-H···O3 2.22 Å | 1.9 |

C[S@@](=O)C(=O)CC(=O)B(O)O:

| conformer | shape | relative energy (kJ/mol) |
| --- | --- | --- |
| 1 | C1-S2-C4-O5 77°; S2-C4-C6-C7 133°; C4-C6-C7-O8 -81°; C6-C7-B9-O10 -175°; C7-B9-O10-H17 0° | 0.0 |
| 2 | C1-S2-C4-O5 80°; S2-C4-C6-C7 120°; C4-C6-C7-O8 -114°; C6-C7-B9-O10 -18°; C7-B9-O10-H17 -11°; hydrogen bond O10-H···O5 1.93 Å | 2.7 |
| 3 | C1-S2-C4-O5 58°; S2-C4-C6-C7 -116°; C4-C6-C7-O8 122°; C6-C7-B9-O10 -165°; C7-B9-O10-H17 -3°; hydrogen bond O10-H···O8 2.28 Å; hydrogen bond O11-H···O5 1.90 Å | 4.0 |
| 4 | C1-S2-C4-O5 84°; S2-C4-C6-C7 120°; C4-C6-C7-O8 -93°; C6-C7-B9-O10 -42°; C7-B9-O10-H17 -3°; hydrogen bond O10-H···O5 1.91 Å | 5.4 |

C=CC(C=C)N/C=C/c1ccncc1:

| conformer | shape | relative energy (kJ/mol) |
| --- | --- | --- |
| 1 | C1-C2-C3-C4 112°; C2-C3-C4-C5 117°; C2-C3-N6-C7 -81°; C3-N6-C7-C8 17°; C7-C8-C9-C10 -173° | 0.0 |
| 2 | C1-C2-C3-C4 9°; C2-C3-C4-C5 -113°; C2-C3-N6-C7 167°; C3-N6-C7-C8 -11°; C7-C8-C9-C10 -168° | 1.6 |
| 3 | C1-C2-C3-C4 -121°; C2-C3-C4-C5 118°; C2-C3-N6-C7 -179°; C3-N6-C7-C8 149°; C7-C8-C9-C10 -12° | 2.8 |
| 4 | C1-C2-C3-C4 113°; C2-C3-C4-C5 105°; C2-C3-N6-C7 60°; C3-N6-C7-C8 148°; C7-C8-C9-C10 167° | 3.5 |

C=CC(C=C)N/C=C\c1ccncc1:

| conformer | shape | relative energy (kJ/mol) |
| --- | --- | --- |
| 1 | C1-C2-C3-C4 -120°; C2-C3-C4-C5 14°; C2-C3-N6-C7 72°; C3-N6-C7-C8 -156°; C7-C8-C9-C10 151° | 0.0 |
| 2 | C1-C2-C3-C4 -123°; C2-C3-C4-C5 117°; C2-C3-N6-C7 -177°; C3-N6-C7-C8 156°; C7-C8-C9-C10 29° | 1.4 |
| 3 | C1-C2-C3-C4 9°; C2-C3-C4-C5 -125°; C2-C3-N6-C7 58°; C3-N6-C7-C8 157°; C7-C8-C9-C10 30° | 3.3 |

C#CCCOC(=O)CF:

| conformer | shape | relative energy (kJ/mol) |
| --- | --- | --- |
| 1 | C2-C3-C4-O5 -175°; C3-C4-O5-C6 -82°; C4-O5-C6-O7 0°; O5-C6-C8-F9 -180° | 0.0 |
| 2 | C2-C3-C4-O5 60°; C3-C4-O5-C6 79°; C4-O5-C6-O7 2°; O5-C6-C8-F9 -178° | 0.4 |
| 3 | C2-C3-C4-O5 -180°; C3-C4-O5-C6 179°; C4-O5-C6-O7 0°; O5-C6-C8-F9 0° | 0.7 |
| 4 | C2-C3-C4-O5 180°; C3-C4-O5-C6 -180°; C4-O5-C6-O7 0°; O5-C6-C8-F9 -179° | 1.1 |
| 5 | C2-C3-C4-O5 65°; C3-C4-O5-C6 -177°; C4-O5-C6-O7 -1°; O5-C6-C8-F9 179° | 2.0 |